Reaction thermochemistry (computed, isolated molecules, 298.15 K, ±0.019 to 0.04 eV):

| reaction | type | heat of reaction (eV) | Gibbs energy of reaction (eV) | log10 K |
| --- | --- | --- | --- | --- |
| COC=COCC(N)=O + methane (C) ⇌ CCOC=COC + formamide (NC=O) | exchange of groups with methane | 0.374 | 0.298 | -5.0 |
| COC=COCF + hydrogen chloride (Cl) ⇌ COCC(Cl)OCF | addition of hydrogen chloride to the C=C bond | -0.694 | -0.241 | 4.1 |
| COC=COCc1ccc([N+](=O)[O-])cc1 + chlorine (ClCl) ⇌ COC=COCc1ccc([N+](=O)[O-])c(Cl)c1 + hydrogen chloride (Cl) | chlorination of the aromatic ring | -0.969 | -0.943 | 15.9 |
| COC=C[SiH3] + hydrogen bromide (Br) ⇌ COC(Br)C[SiH3] | addition of hydrogen bromide to the C=C bond | -0.655 | -0.211 | 3.6 |
| CP(C)C=COCF + chlorine (ClCl) ⇌ CP(C)C=COC(F)Cl + hydrogen chloride (Cl) | chlorination of a saturated carbon | -1.301 | -1.286 | 21.7 |
| CP(C)COC=CC1CO1 + bromine (BrBr) ⇌ CP(C)COC(Br)C(Br)C1CO1 | addition of bromine to the C=C bond | -1.246 | -0.738 | 12.5 |
| CS(=O)(=O)C=COCC1CO1 + hydrogen chloride (Cl) ⇌ CS(=O)(=O)CC(Cl)OCC1CO1 | addition of hydrogen chloride to the C=C bond | -0.719 | -0.230 | 3.9 |
| CS(=O)(=O)C=COCCc1ccccc1 + hydrogen chloride (Cl) ⇌ CS(=O)(=O)C(Cl)COCCc1ccccc1 | addition of hydrogen chloride to the C=C bond | -0.364 | 0.141 | -2.4 |